# Reaction enthalpies from bond strengths (computed, isolated molecules, 298.15 K, bond dissociation enthalpies in kJ/mol, from a machine-learned potential, ±2 kJ/mol)

C=CC(C)CCC(N)=O + methane, C → C=CC(C)CC(C)C(N)=O + hydrogen, [H][H]; broken C-H in C=CC(C)CCC(N)=O 396.7, C-H in methane, C 438.0; formed C-C in C=CC(C)CC(C)C(N)=O 353.2, H-H in hydrogen, [H][H] 435.4; ΔH 834.7 - 788.6 = 46.1 kJ/mol

C=CC(C)CCCN + water, O → C=CC(C)CO + ethylamine, CCN; broken C-C in C=CC(C)CCCN 374.7, O-H in water, O 496.4; formed C-O in C=CC(C)CO 401.0, C-H in ethylamine, CCN 425.7; ΔH 871.1 - 826.7 = 44.4 kJ/mol

C=CCCC(C)C(C)=O + chlorine, ClCl → chloromethane, CCl + C=CCCC(Cl)C(C)=O; broken C-C in C=CCCC(C)C(C)=O 339.3, Cl-Cl in chlorine, ClCl 242.0; formed C-Cl in chloromethane, CCl 349.7, C-Cl in C=CCCC(Cl)C(C)=O 315.1; ΔH 581.3 - 664.8 = -83.5 kJ/mol

C=CCCC(C)C=O + methane, C → CC(C)C=O + 1-butene, C=CCC; broken C-C in C=CCCC(C)C=O 330.0, C-H in methane, C 438.0; formed C-C in CC(C)C=O 331.1, C-H in 1-butene, C=CCC 425.1; ΔH 768.0 - 756.2 = 11.8 kJ/mol

C=CCCC(C)N + ammonia, N → CC(N)N + 1-butene, C=CCC; broken C-C in C=CCCC(C)N 346.8, N-H in ammonia, N 448.6; formed C-N in CC(N)N 345.8, C-H in 1-butene, C=CCC 425.1; ΔH 795.4 - 770.9 = 24.5 kJ/mol

C=CCCC(C)S + chlorine, ClCl → vinyl chloride, C=CCl + CC(S)CCCl; broken C-C in C=CCCC(C)S 421.4, Cl-Cl in chlorine, ClCl 242.0; formed C-Cl in vinyl chloride, C=CCl 396.0, C-Cl in CC(S)CCCl 357.8; ΔH 663.4 - 753.8 = -90.4 kJ/mol